Bond lengths and angles of C=C[C@@H](OC(=O)CC(F)F)OC(F)(F)F (calculated, isolated molecules, atoms numbered as in the SMILES, hydrogens last):

bond,length (Å)
C1=C2,1.329
C2-C3,1.486
C3-O4,1.425
O4-C5,1.352
C5=O6,1.200
C5-C7,1.503
C7-C8,1.506
C8-F9,1.358
C8-F10,1.358
C3-O11,1.420
O11-C12,1.347
C12-F13,1.334
C12-F14,1.337
C12-F15,1.317

angle,value (degrees)
C1-C2-C3,121.7
C2-C3-O4,109.1
C2-C3-O11,107.7
O4-C3-O11,107.0
C3-O4-C5,116.9
O4-C5-O6,124.7
O4-C5-C7,110.3
O6-C5-C7,125.0
C5-C7-C8,111.3
C7-C8-F9,109.5
C7-C8-F10,109.1
F9-C8-F10,107.2
C3-O11-C12,116.0
O11-C12-F13,112.2